## Bond strengths (computed, isolated molecules, 298.15 K, from a machine-learned potential, ±0.5 kcal/mol)

### O=C(O)c1ccncc1Br

bond: radicals formed; bond dissociation enthalpy (kcal/mol)
- C-H: O=C(O)c1[c]cncc1Br + [H]; 113.9
- C-H: O=C(O)c1ccn[c]c1Br + [H]; 108.9
- C-H: O=C(O)c1c[c]ncc1Br + [H]; 108.7
- O-H: [O]C(=O)c1ccncc1Br + [H]; 108.2
- C-O: O=[C]c1ccncc1Br + [OH]; 107.2
- C-C: O=[C]O + Brc1[c]ccnc1; 101.1
- C-Br: O=C(O)c1[c]cncc1 + [Br]; 78.1

### O=C(O)c1ccncc1C(=O)O

- C-H: O=C(O)c1[c]cncc1C(=O)O + [H]; 114.7
- O-H: [O]C(=O)c1ccncc1C(=O)O + [H]; 110.7
- O-H: [O]C(=O)c1cnccc1C(=O)O + [H]; 110.4
- C-H: O=C(O)c1[c]nccc1C(=O)O + [H]; 108.5
- C-H: O=C(O)c1c[c]ncc1C(=O)O + [H]; 108.0
- C-O: O=[C]c1cnccc1C(=O)O + [OH]; 102.9
- C-O: O=[C]c1ccncc1C(=O)O + [OH]; 102.6
- C-C: O=C(O)c1[c]cncc1 + O=[C]O; 101.6
- C-C: O=[C]O + O=C(O)c1[c]ccnc1; 99.9

### O=C(O)c1ccncc1C(F)(F)F

- C-F: O=C(O)c1ccncc1[C](F)F + [F]; 118.1
- C-H: O=C(O)c1[c]cncc1C(F)(F)F + [H]; 114.7
- O-H: [O]C(=O)c1ccncc1C(F)(F)F + [H]; 110.1
- C-H: O=C(O)c1ccn[c]c1C(F)(F)F + [H]; 108.6
- C-H: O=C(O)c1c[c]ncc1C(F)(F)F + [H]; 108.1
- C-O: O=[C]c1ccncc1C(F)(F)F + [OH]; 107.7
- C-C: O=C(O)c1[c]cncc1 + F[C](F)F; 104.7
- C-C: O=[C]O + FC(F)(F)c1[c]ccnc1; 99.9

### O=C(O)c1ccncc1CO

- C-H: O=C(O)c1[c]cncc1CO + [H]; 114.0
- O-H: [O]C(=O)c1ccncc1CO + [H]; 111.4
- C-O: O=[C]c1ccncc1CO + [OH]; 110.4
- C-H: O=C(O)c1ccn[c]c1CO + [H]; 108.1
- C-H: O=C(O)c1c[c]ncc1CO + [H]; 108.1
- O-H: [O]Cc1cnccc1C(=O)O + [H]; 106.8
- C-C: O=[C]O + OCc1[c]ccnc1; 105.8
- C-C: O=C(O)c1[c]cncc1 + [CH2]O; 101.5
- C-O: [CH2]c1cnccc1C(=O)O + [OH]; 82.8
- C-H: O=C(O)c1ccncc1[CH]O + [H]; 77.7